A distorted molecule, computed positions (Å) and forces (kJ/mol/Å, ±0.9). Atoms in the order of the SMILES, hydrogens last

CC(C)(C)COC(=O)OC[SiH3]

Energy above the relaxed shape: 43.9 kJ/mol

Positions:
C1 0.668 -2.596 0.226
C2 -0.509 -2.101 -0.500
C3 -1.792 -2.006 0.340
C4 -0.820 -2.947 -1.765
C5 -0.218 -0.698 -1.106
O6 0.034 0.228 0.014
C7 0.347 1.425 -0.379
O8 0.376 1.878 -1.524
O9 0.536 2.154 0.762
C10 0.920 3.527 0.516
Si11 1.144 4.362 2.174
H12 0.441 -3.582 0.600
H13 1.551 -2.655 -0.349
H14 0.860 -1.973 1.088
H15 -1.586 -1.332 1.219
H16 -2.009 -2.971 0.687
H17 -2.618 -1.591 -0.222
H18 0.073 -3.029 -2.402
H19 -1.018 -3.962 -1.417
H20 -1.620 -2.613 -2.337
H21 0.668 -0.740 -1.724
H22 -1.063 -0.275 -1.685
H23 0.075 4.005 -0.035
H24 1.806 3.612 -0.126
H25 1.473 5.753 1.961
H26 2.233 3.678 2.916
H27 -0.084 4.242 2.962

Forces:
C1 -37.7 -42.9 145.7
C2 -171.9 198.4 -268.0
C3 157.1 162.4 70.8
C4 217.8 -115.6 155.5
C5 -48.9 -5.6 95.5
O6 -7.4 -145.7 -83.8
C7 -24.7 230.7 -76.5
O8 20.4 -94.4 194.1
O9 56.7 1.2 -93.1
C10 -96.4 28.9 -56.9
Si11 22.4 -74.8 36.9
H12 8.8 -48.6 19.3
H13 88.0 0.6 -81.9
H14 14.7 18.5 23.1
H15 -36.3 -66.9 -73.5
H16 -61.8 -127.2 59.5
H17 -12.9 -2.4 -16.6
H18 -20.9 14.3 8.5
H19 -18.7 -8.4 -15.4
H20 -143.1 74.4 -81.9
H21 17.7 13.7 -15.4
H22 43.7 -41.0 28.7
H23 65.1 -16.3 25.6
H24 -18.9 -25.0 14.3
H25 12.8 52.2 -11.2
H26 -7.3 15.0 -8.1
H27 -18.1 4.3 4.9